**Computed bonds broken and formed (isolated molecules, 298.15 K, bond dissociation enthalpies in kJ/mol, ±2 kJ/mol)**

NCOC(=O)C(O)[N+](=O)[O-] + CCl (chloromethane) -> CN (methylamine) + O=C(OCCl)C(O)[N+](=O)[O-]: ΔH 42.1 kJ/mol
  broken: N-C in NCOC(=O)C(O)[N+](=O)[O-] 388.2, C-Cl in CCl (chloromethane) 349.7
  formed: N-C in CN (methylamine) 352.4, C-Cl in O=C(OCCl)C(O)[N+](=O)[O-] 343.4

CSCC(N)(C#N)C(C)=O + ClCl (chlorine) -> Cl (hydrogen chloride) + CC(=O)C(N)(C#N)CSCCl: ΔH -113.9 kJ/mol
  broken: H-C in CSCC(N)(C#N)C(C)=O 396.2, Cl-Cl in ClCl (chlorine) 242.0
  formed: H-Cl in Cl (hydrogen chloride) 431.1, C-Cl in CC(=O)C(N)(C#N)CSCCl 321.0